# Computed geometry and vibrations of O=S(=O)(Nc1ccccc1)c1nccnn1, C9H8N4O2S (gas phase, Å, at the energy minimum)

Vibrational wavenumbers, cm⁻¹: 24, 32, 54, 113, 125, 158, 225, 266, 294, 316, 343, 368, 398, 415, 492, 510, 551, 564, 621, 626, 637, 670, 708, 766, 790, 810, 844, 849, 885, 920, 940, 986, 1006, 1009, 1014, 1020, 1050, 1063, 1103, 1104, 1163, 1174, 1198, 1204, 1244, 1266, 1306, 1350, 1368, 1402, 1433, 1456, 1509, 1533, 1566, 1586, 1643, 1651, 3184, 3189, 3191, 3201, 3212, 3213, 3229, 3565
Zero-point energy: 108.2 kcal/mol
Entropy at 298.15 K (vibrations below 60 cm^-1 counted as 60): 477.6 J/(mol K)
Rotational constants (GHz): 0.732, 0.417, 0.329

24
C9H8N4O2S
O 0.6456 1.6034 -3.0998
S 0.8019 0.6458 -2.0601
O 1.7264 -0.4263 -2.1411
N 1.0874 1.4929 -0.6952
C 1.1671 0.8331 0.5692
C 2.1736 -0.0961 0.8148
C 2.2439 -0.7063 2.0614
C 1.3375 -0.3772 3.0639
C 0.3439 0.5622 2.8133
C 0.2476 1.1597 1.5624
C -0.8245 -0.0769 -1.7950
N -1.0612 -1.2650 -2.3494
C -2.2898 -1.7102 -2.1449
C -3.2052 -0.9621 -1.4023
N -2.8910 0.2188 -0.8853
N -1.6563 0.6777 -1.0918
H 0.5156 2.3272 -0.6881
H 2.8812 -0.3346 0.0362
H 3.0221 -1.4315 2.2515
H 1.4069 -0.8477 4.0339
H -0.3652 0.8247 3.5852
H -0.5430 1.8659 1.3481
H -2.5533 -2.6691 -2.5705
H -4.2112 -1.3083 -1.2165